Vibrations of CO[C@](O)(CC1CCC1)OC(F)(F)F, C8H13F3O3, calculated (isolated molecules, harmonic):

Harmonic vibrations (cm^-1): 43, 59, 65, 85, 119, 161, 174, 204, 214, 244, 284, 311, 341, 353, 370, 434, 446, 512, 542, 581, 615, 649, 680, 749, 773, 791, 812, 867, 890, 917, 940, 967, 989, 995, 1038, 1068, 1115, 1143, 1152, 1188, 1190, 1199, 1211, 1231, 1248, 1256, 1259, 1263, 1276, 1289, 1309, 1323, 1353, 1410, 1458, 1482, 1488, 1492, 1494, 1511, 1518, 1521, 3048, 3050, 3054, 3064, 3068, 3069, 3110, 3113, 3125, 3129, 3138, 3168, 3817
Zero-point energy: 566 kJ/mol
Entropy at 298.15 K (vibrations below 60 cm^-1 counted as 60): 494.4 J/(mol K)
Rotational constants (GHz): 1.575, 0.355, 0.337